Calculated enthalpies of isomers (gas phase, 298.15 K, ±0.3 kcal/mol):

**C12H12O4**

isomer	ΔH relative to the lowest isomer listed (kcal/mol)
CC(=O)C(=O)/C=C/[C@@H](O)Oc1ccccc1	0.0
CC(=O)C(=O)/C=C\[C@@H](O)Oc1ccccc1	1.5

**C7H12F3NO4S**

isomer	ΔH relative to the lowest isomer listed (kcal/mol)
CS(=O)(=O)[C@@H]1CN[C@H](OC(F)(F)F)[C@@H](O)C1	0.0
CS(=O)(=O)[C@@H]1CN[C@@H](OC(F)(F)F)[C@@H](O)C1	3.0
CS(=O)(=O)[C@@H]1CN[C@@H](OC(F)(F)F)[C@H](O)C1	4.0
CS(=O)(=O)[C@@H]1CN[C@H](OC(F)(F)F)[C@H](O)C1	5.0

**C8H12O**

isomer	ΔH relative to the lowest isomer listed (kcal/mol)
C#C[C@@H]1O[C@H]1C(C)(C)C	0.0
C#C[C@@H]1O[C@@H]1C(C)(C)C	2.2